Computed positions (Å), relaxed positions (Å), forces (kJ/mol/Å, ±0.9) and work on the way back, half of force times distance (kJ/mol), a distorted molecule. Atoms in the order of the SMILES, hydrogens last

CN(C)c1cc(F)on1:

16
positions, relaxed positions, forces, work
C 1.657 -0.405 0.598 1.698 -0.359 0.507 135.5 479.0 -652.9 43.5
N 0.326 -0.591 0.349 0.294 -0.705 0.390 -444.7 -497.4 462.0 44.9
C -0.320 -1.263 1.617 -0.317 -1.190 1.614 80.3 308.8 -100.2 11.5
C -0.573 0.086 -0.319 -0.484 0.133 -0.366 87.5 285.9 -313.7 18.0
C -0.153 0.850 -1.568 -0.077 0.875 -1.521 562.9 -297.5 254.9 23.7
C -1.212 1.483 -1.755 -1.239 1.442 -1.897 -364.5 438.7 -696.4 45.4
F -1.591 2.235 -2.860 -1.520 2.233 -2.899 178.5 11.5 42.5 5.5
O -2.299 1.278 -1.229 -2.259 1.141 -1.119 -294.3 -285.9 585.4 45.9
N -1.852 0.275 0.000 -1.765 0.290 -0.096 5.8 66.1 -132.7 7.1
H 2.221 -1.111 1.008 2.223 -1.198 0.959 143.1 -343.1 161.8 11.1
H 2.099 -0.218 -0.546 2.127 -0.185 -0.476 -36.0 -38.4 282.1 8.7
H 1.828 0.513 1.094 1.860 0.530 1.127 38.8 109.0 80.1 2.9
H -1.293 -1.598 1.589 -1.308 -1.575 1.393 -206.0 -102.9 -153.0 15.4
H 0.289 -2.028 1.934 0.301 -1.992 2.015 148.8 -142.4 69.7 1.2
H -0.498 -0.505 2.376 -0.416 -0.400 2.365 91.1 38.2 31.9 5.6
H 0.834 0.964 -2.083 0.880 0.959 -1.995 -126.9 -29.4 78.7 0.6

Sum of the work: 290.9 kJ/mol. Energy above the relaxed shape: 309.1 kJ/mol